## Computed conformers (gas phase, atoms numbered as in the SMILES, hydrogens last, ±0.1 kcal/mol)

### O=C(/C=C/c1ccc([N+](=O)[O-])cc1)CCCl

conformer: shape | energy above the lowest (kcal/mol)
1: O1-C2-C3-C4 -1°; C3-C4-C5-C6 176°; C7-C8-N9-O10 -2°; O1-C2-C14-C15 0°; C2-C14-C15-Cl16 179° | 0.00
2: O1-C2-C3-C4 -179°; C3-C4-C5-C6 4°; C7-C8-N9-O10 -179°; O1-C2-C14-C15 2°; C2-C14-C15-Cl16 179° | 0.01
3: O1-C2-C3-C4 2°; C3-C4-C5-C6 12°; C7-C8-N9-O10 1°; O1-C2-C14-C15 20°; C2-C14-C15-Cl16 74° | 0.65
4: O1-C2-C3-C4 -168°; C3-C4-C5-C6 9°; C7-C8-N9-O10 1°; O1-C2-C14-C15 62°; C2-C14-C15-Cl16 69° | 0.82

### O=C(/C=C\c1ccc([N+](=O)[O-])cc1)C[N+](=O)[O-]

1: O1-C2-C3-C4 -129°; C3-C4-C5-C6 34°; C7-C8-N9-O10 1°; O1-C2-C14-N15 21°; C2-C14-N15-O16 76° | 0.00
2: O1-C2-C3-C4 129°; C3-C4-C5-C6 138°; C7-C8-N9-O10 1°; O1-C2-C14-N15 147°; C2-C14-N15-O16 -58° | 0.07
3: O1-C2-C3-C4 -147°; C3-C4-C5-C6 49°; C7-C8-N9-O10 -4°; O1-C2-C14-N15 -148°; C2-C14-N15-O16 39° | 0.24
4: O1-C2-C3-C4 34°; C3-C4-C5-C6 43°; C7-C8-N9-O10 179°; O1-C2-C14-N15 -140°; C2-C14-N15-O16 64° | 0.25
5: O1-C2-C3-C4 17°; C3-C4-C5-C6 38°; C7-C8-N9-O10 -179°; O1-C2-C14-N15 -145°; C2-C14-N15-O16 68° | 0.34

### O=C(/C=C\c1ccc([N+](=O)[O-])cc1)C[SiH3]

1: O1-C2-C3-C4 128°; C3-C4-C5-C6 146°; C7-C8-N9-O10 2°; O1-C2-C14-Si15 86° | 0.00
2: O1-C2-C3-C4 -12°; C3-C4-C5-C6 -36°; C7-C8-N9-O10 1°; O1-C2-C14-Si15 -95° | 0.36
3: O1-C2-C3-C4 136°; C3-C4-C5-C6 141°; C7-C8-N9-O10 179°; O1-C2-C14-Si15 -36° | 0.38
4: O1-C2-C3-C4 21°; C3-C4-C5-C6 38°; C7-C8-N9-O10 179°; O1-C2-C14-Si15 -98° | 0.47
5: O1-C2-C3-C4 156°; C3-C4-C5-C6 126°; C7-C8-N9-O10 -1°; O1-C2-C14-Si15 104° | 0.77

### O=C(/C=C/c1ccccc1)CC(F)F

1: O1-C2-C3-C4 178°; C3-C4-C5-C6 -177°; O1-C2-C11-C12 18°; C2-C11-C12-F13 -171° | 0.00
2: O1-C2-C3-C4 2°; C3-C4-C5-C6 0°; O1-C2-C11-C12 -18°; C2-C11-C12-F13 -73° | 0.19
3: O1-C2-C3-C4 -172°; C3-C4-C5-C6 179°; O1-C2-C11-C12 69°; C2-C11-C12-F13 -174° | 0.29
4: O1-C2-C3-C4 0°; C3-C4-C5-C6 -1°; O1-C2-C11-C12 -33°; C2-C11-C12-F13 171° | 0.30
5: O1-C2-C3-C4 4°; C3-C4-C5-C6 -172°; O1-C2-C11-C12 44°; C2-C11-C12-F13 -173° | 0.43

### O=C(/C=C/c1ccccc1)CCCl

1: O1-C2-C3-C4 180°; C3-C4-C5-C6 -3°; O1-C2-C11-C12 -1°; C2-C11-C12-Cl13 -180° | 0.00
2: O1-C2-C3-C4 -1°; C3-C4-C5-C6 -179°; O1-C2-C11-C12 0°; C2-C11-C12-Cl13 180° | 0.19
3: O1-C2-C3-C4 -177°; C3-C4-C5-C6 -177°; O1-C2-C11-C12 -17°; C2-C11-C12-Cl13 -75° | 0.94
4: O1-C2-C3-C4 2°; C3-C4-C5-C6 10°; O1-C2-C11-C12 -63°; C2-C11-C12-Cl13 -66° | 1.46

### O=C(/C=C\c1ccccc1)CCCl

1: O1-C2-C3-C4 138°; C3-C4-C5-C6 145°; O1-C2-C11-C12 -19°; C2-C11-C12-Cl13 -74° | 0.00
2: O1-C2-C3-C4 132°; C3-C4-C5-C6 142°; O1-C2-C11-C12 -29°; C2-C11-C12-Cl13 178° | 0.03
3: O1-C2-C3-C4 147°; C3-C4-C5-C6 138°; O1-C2-C11-C12 49°; C2-C11-C12-Cl13 68° | 0.50
4: O1-C2-C3-C4 8°; C3-C4-C5-C6 172°; O1-C2-C11-C12 -2°; C2-C11-C12-Cl13 -179° | 0.52
5: O1-C2-C3-C4 134°; C3-C4-C5-C6 137°; O1-C2-C11-C12 139°; C2-C11-C12-Cl13 -57° | 1.02